Bond lengths and angles of CCO[C@@]12C[C@H](Cl)NC[C@@H]1SC[C@@]2(C)NC, calculated (isolated molecules, atoms numbered as in the SMILES, hydrogens last)

| bond | length (Å) |
| --- | --- |
| C1-C2 | 1.510 |
| C2-O3 | 1.423 |
| O3-C4 | 1.429 |
| C4-C5 | 1.532 |
| C5-C6 | 1.521 |
| C6-Cl7 | 1.790 |
| C6-N8 | 1.440 |
| N8-C9 | 1.459 |
| C9-C10 | 1.526 |
| C10-S11 | 1.814 |
| S11-C12 | 1.820 |
| C12-C13 | 1.534 |
| C13-C14 | 1.532 |
| C13-N15 | 1.462 |
| N15-C16 | 1.453 |
| C10-C4 | 1.537 |
| C13-C4 | 1.561 |

| angle | value (degrees) |
| --- | --- |
| C1-C2-O3 | 107.0 |
| C2-O3-C4 | 119.1 |
| O3-C4-C5 | 112.3 |
| O3-C4-C10 | 104.3 |
| O3-C4-C13 | 112.2 |
| C5-C4-C10 | 110.6 |
| C5-C4-C13 | 112.1 |
| C10-C4-C13 | 104.9 |
| C4-C5-C6 | 111.0 |
| C5-C6-Cl7 | 108.6 |
| C5-C6-N8 | 114.0 |
| Cl7-C6-N8 | 109.3 |
| C6-N8-C9 | 109.1 |
| N8-C9-C10 | 114.6 |